**Enthalpies of isomers, calculated (isolated molecules, 298.15 K)**

C8H9NO3 (±0.5 kcal/mol):

isomer: relative enthalpy (kcal/mol)
- CC(=O)ONc1ccc(O)cc1: 36.7
- O=[N+]([O-])c1ccccc1CCO: 74.3
- CN(OC(=O)O)c1ccccc1: 33.4
- COC(=O)Cc1ccnc(O)c1: 0.0

C6H16O2SSi (±0.2 kcal/mol):

- C[S@@](=O)C[C@H](O)[Si](C)(C)C: 0.3
- C[S@@](=O)C[C@@H](O)[Si](C)(C)C: 0.0